# Bond dissociation enthalpies (computed, gas phase, 298.15 K, from a machine-learned potential, ±2 kJ/mol)

## CCC1CCCCC1SC

bond: radicals formed; bond dissociation enthalpy (kJ/mol)
C-H: [CH2]CC1CCCCC1SC + hydrogen atom, [H]; 422.1
C-H: CCC1CC[CH]CC1SC + hydrogen atom, [H]; 415.6
C-H: CCC1C[CH]CCC1SC + hydrogen atom, [H]; 415.5
C-H: CCC1[CH]CCCC1SC + hydrogen atom, [H]; 413.5
C-H: C[CH]C1CCCCC1SC + hydrogen atom, [H]; 411.2
C-H: CCC1CCC[CH]C1SC + hydrogen atom, [H]; 408.3
C-H: CC[C]1CCCCC1SC + hydrogen atom, [H]; 400.1
C-H: [CH2]SC1CCCCC1CC + hydrogen atom, [H]; 390.5
C-H: CCC1CCCC[C]1SC + hydrogen atom, [H]; 386.9
C-C: methyl radical, [CH3] + [CH2]C1CCCCC1SC; 372.4
C-C: ethyl radical, [CH2]C + CSC1[CH]CCCC1; 363.0
C-S: CCC1CCCCC1[S] + methyl radical, [CH3]; 305.0
C-S: CCC1[CH]CCCC1 + C[S]; 300.8

## CN(C)C1CCCCC1C#N

C-C: CN(C)C1[CH]CCCC1 + [C]#N; 500.6
C-H: CN(C)C1CCC[CH]C1C#N + hydrogen atom, [H]; 420.3
C-H: CN(C)C1CC[CH]CC1C#N + hydrogen atom, [H]; 414.8
C-H: CN(C)C1C[CH]CCC1C#N + hydrogen atom, [H]; 414.3
C-H: CN(C)C1[CH]CCCC1C#N + hydrogen atom, [H]; 414.0
C-H: CN(C)[C]1CCCCC1C#N + hydrogen atom, [H]; 382.3
C-H: [CH2]N(C)C1CCCCC1C#N + hydrogen atom, [H]; 381.8
C-H: CN(C)C1CCCC[C]1C#N + hydrogen atom, [H]; 373.7
C-N: C[N]C + N#CC1[CH]CCCC1; 326.7
C-N: methyl radical, [CH3] + C[N]C1CCCCC1C#N; 317.6